Computed reaction enthalpies from bond strengths (gas phase, 298.15 K, bond dissociation enthalpies in kcal/mol, machine-learned potential, ±0.5 kcal/mol):

N#CCC1CN=NN1 + C → CCC#N + C1CNN=N1: ΔH 4.7 kcal/mol
  broken: C-C in N#CCC1CN=NN1 74.4, C-H in C 104.7
  formed: C-C in CCC#N 83.7, C-H in C1CNN=N1 90.7